Conformers (computed, isolated molecules, atoms numbered as in the SMILES, hydrogens last, ±0.1 kcal/mol):

**CC(=O)ONC[SiH3]**

conformer	shape	relative energy (kcal/mol)
1	C1-C2-O4-N5 178°; C2-O4-N5-C6 -92°; O4-N5-C6-Si7 -180°; hydrogen bond N5-H···O3 2.07 Å	0.00
2	C1-C2-O4-N5 -177°; C2-O4-N5-C6 89°; O4-N5-C6-Si7 61°	1.06
3	C1-C2-O4-N5 179°; C2-O4-N5-C6 -100°; O4-N5-C6-Si7 60°; hydrogen bond N5-H···O3 2.04 Å	1.40
4	C1-C2-O4-N5 -178°; C2-O4-N5-C6 -85°; O4-N5-C6-Si7 -176°	2.39
5	C1-C2-O4-N5 1°; C2-O4-N5-C6 118°; O4-N5-C6-Si7 175°	4.32

**CC(=O)ONCc1ccc(Cl)cc1**

conformer	shape	relative energy (kcal/mol)
1	C1-C2-O4-N5 -177°; C2-O4-N5-C6 108°; O4-N5-C6-C7 -57°; N5-C6-C7-C8 -83°; hydrogen bond N5-H···O3 2.00 Å	0.00
2	C1-C2-O4-N5 179°; C2-O4-N5-C6 -90°; O4-N5-C6-C7 173°; N5-C6-C7-C8 -104°	0.59
3	C1-C2-O4-N5 178°; C2-O4-N5-C6 -91°; O4-N5-C6-C7 -70°; N5-C6-C7-C8 135°; hydrogen bond N5-H···O3 2.08 Å	0.77
4	C1-C2-O4-N5 174°; C2-O4-N5-C6 -127°; O4-N5-C6-C7 74°; N5-C6-C7-C8 -149°	2.83
5	C1-C2-O4-N5 174°; C2-O4-N5-C6 -124°; O4-N5-C6-C7 72°; N5-C6-C7-C8 39°	2.85

**CC(=O)ONCc1ccc(N)cc1**

conformer	shape	relative energy (kcal/mol)
1	C1-C2-O4-N5 -175°; C2-O4-N5-C6 109°; O4-N5-C6-C7 -56°; N5-C6-C7-C8 95°; C9-C10-N11-H22 157°; hydrogen bond N5-H···O3 2.00 Å	0.00
2	C1-C2-O4-N5 179°; C2-O4-N5-C6 -91°; O4-N5-C6-C7 173°; N5-C6-C7-C8 -103°; C9-C10-N11-H22 26°; hydrogen bond N5-H···O3 2.09 Å	0.52
3	C1-C2-O4-N5 -178°; C2-O4-N5-C6 -97°; O4-N5-C6-C7 -70°; N5-C6-C7-C8 134°; C9-C10-N11-H22 27°; hydrogen bond N5-H···O3 2.05 Å	1.22
4	C1-C2-O4-N5 178°; C2-O4-N5-C6 -92°; O4-N5-C6-C7 -70°; N5-C6-C7-C8 132°; C9-C10-N11-H22 27°; hydrogen bond N5-H···O3 2.08 Å	1.25
5	C1-C2-O4-N5 175°; C2-O4-N5-C6 -122°; O4-N5-C6-C7 72°; N5-C6-C7-C8 -138°; C9-C10-N11-H22 156°	3.32

**CC(=O)ONCc1ccc([N+](=O)[O-])cc1**

conformer	shape	relative energy (kcal/mol)
1	C1-C2-O4-N5 179°; C2-O4-N5-C6 -109°; O4-N5-C6-C7 57°; N5-C6-C7-C8 -100°; C9-C10-N11-O12 0°; hydrogen bond N5-H···O3 2.00 Å	0.00
2	C1-C2-O4-N5 179°; C2-O4-N5-C6 -96°; O4-N5-C6-C7 -71°; N5-C6-C7-C8 -29°; C9-C10-N11-O12 0°; hydrogen bond N5-H···O3 2.04 Å	0.31
3	C1-C2-O4-N5 178°; C2-O4-N5-C6 -90°; O4-N5-C6-C7 -70°; N5-C6-C7-C8 -39°; C9-C10-N11-O12 -2°	0.33
4	C1-C2-O4-N5 -178°; C2-O4-N5-C6 94°; O4-N5-C6-C7 69°; N5-C6-C7-C8 40°; C9-C10-N11-O12 2°; hydrogen bond N5-H···O3 2.06 Å	0.35
5	C1-C2-O4-N5 -179°; C2-O4-N5-C6 89°; O4-N5-C6-C7 -174°; N5-C6-C7-C8 -73°; C9-C10-N11-O12 179°	0.60

**CC(=O)ONCc1ccco1**

conformer	shape	relative energy (kcal/mol)
1	C1-C2-O4-N5 -177°; C2-O4-N5-C6 104°; O4-N5-C6-C7 -60°; N5-C6-C7-C8 99°; hydrogen bond N5-H···O3 2.03 Å	0.00
2	C1-C2-O4-N5 176°; C2-O4-N5-C6 -103°; O4-N5-C6-C7 66°; N5-C6-C7-C8 100°; hydrogen bond N5-H···O3 2.03 Å	0.83
3	C1-C2-O4-N5 178°; C2-O4-N5-C6 -93°; O4-N5-C6-C7 -71°; N5-C6-C7-C8 112°; hydrogen bond N5-H···O3 2.07 Å	2.08
4	C1-C2-O4-N5 177°; C2-O4-N5-C6 -89°; O4-N5-C6-C7 -69°; N5-C6-C7-C8 -49°	2.45
5	C1-C2-O4-N5 -178°; C2-O4-N5-C6 94°; O4-N5-C6-C7 -176°; N5-C6-C7-C8 -56°; hydrogen bond N5-H···O3 2.07 Å	2.47

**CC(=O)ONCc1ccncc1**

conformer	shape	relative energy (kcal/mol)
1	C1-C2-O4-N5 179°; C2-O4-N5-C6 -113°; O4-N5-C6-C7 55°; N5-C6-C7-C8 69°; hydrogen bond N5-H···O3 1.99 Å	0.00
2	C1-C2-O4-N5 177°; C2-O4-N5-C6 -91°; O4-N5-C6-C7 -70°; N5-C6-C7-C8 -36°; hydrogen bond N5-H···O3 2.08 Å	0.24
3	C1-C2-O4-N5 -179°; C2-O4-N5-C6 91°; O4-N5-C6-C7 -174°; N5-C6-C7-C8 -70°	0.56
4	C1-C2-O4-N5 -175°; C2-O4-N5-C6 130°; O4-N5-C6-C7 -75°; N5-C6-C7-C8 -28°	2.38
5	C1-C2-O4-N5 -178°; C2-O4-N5-C6 -87°; O4-N5-C6-C7 -174°; N5-C6-C7-C8 -64°	2.71